# Calculated conformers (isolated molecules, atoms numbered as in the SMILES, hydrogens last, from a machine-learned potential, ±0.1 kcal/mol)

## COC(=O)[C@@]1(NCc2cncnc2)CCN[C@@H]1Nc1cnccn1

conformer	shape	ΔE (kcal/mol)
1	C1-O2-C3-O4 2°; O2-C3-C5-N6 42°; C3-C5-N6-C7 71°; C5-N6-C7-C8 -67°; N6-C7-C8-C9 103°	0.00
2	C1-O2-C3-O4 0°; O2-C3-C5-N6 -160°; C3-C5-N6-C7 69°; C5-N6-C7-C8 -174°; N6-C7-C8-C9 111°; hydrogen bond N18-H···N6 2.14 Å	1.07
3	C1-O2-C3-O4 0°; O2-C3-C5-N6 -162°; C3-C5-N6-C7 64°; C5-N6-C7-C8 178°; N6-C7-C8-C9 134°; hydrogen bond N6-H···N24 2.27 Å	1.69
4	C1-O2-C3-O4 0°; O2-C3-C5-N6 -161°; C3-C5-N6-C7 63°; C5-N6-C7-C8 -174°; N6-C7-C8-C9 102°; hydrogen bond N6-H···N24 2.25 Å	1.77

## COC(=O)[C@@]1(NCc2cncnc2)CCN[C@H]1Nc1cnccn1

conformer	shape	ΔE (kcal/mol)
1	C1-O2-C3-O4 0°; O2-C3-C5-N6 -23°; C3-C5-N6-C7 -65°; C5-N6-C7-C8 176°; N6-C7-C8-C9 69°; hydrogen bond N18-H···O4 2.22 Å	0.00
2	C1-O2-C3-O4 -1°; O2-C3-C5-N6 57°; C3-C5-N6-C7 52°; C5-N6-C7-C8 177°; N6-C7-C8-C9 123°	0.15
3	C1-O2-C3-O4 1°; O2-C3-C5-N6 -156°; C3-C5-N6-C7 64°; C5-N6-C7-C8 -175°; N6-C7-C8-C9 108°	0.65
4	C1-O2-C3-O4 -3°; O2-C3-C5-N6 20°; C3-C5-N6-C7 62°; C5-N6-C7-C8 -167°; N6-C7-C8-C9 -73°; hydrogen bond N18-H···O4 2.30 Å	2.50
5	C1-O2-C3-O4 -1°; O2-C3-C5-N6 160°; C3-C5-N6-C7 -64°; C5-N6-C7-C8 170°; N6-C7-C8-C9 78°	2.95

## COC(=O)[C@@]1(NO)[C@@H](C(=O)O[C@H]2C[C@@H](Cl)OCCN2)CC[C@@H]1N

conformer	shape	ΔE (kcal/mol)
1	C1-O2-C3-O4 -5°; O2-C3-C5-N6 167°; C3-C5-N6-O7 -53°; C5-N6-O7-H28 -76°; C5-C8-C9-O10 122°; hydrogen bond O7-H···N23 1.93 Å; hydrogen bond N19-H···O4 2.28 Å	0.00
2	C1-O2-C3-O4 -3°; O2-C3-C5-N6 -156°; C3-C5-N6-O7 -65°; C5-N6-O7-H28 59°; C5-C8-C9-O10 -20°; hydrogen bond O7-H···O4 1.95 Å	0.07
3	C1-O2-C3-O4 2°; O2-C3-C5-N6 26°; C3-C5-N6-O7 -70°; C5-N6-O7-H28 61°; C5-C8-C9-O10 -25°	0.31
4	C1-O2-C3-O4 2°; O2-C3-C5-N6 -4°; C3-C5-N6-O7 74°; C5-N6-O7-H28 -93°; C5-C8-C9-O10 119°	3.24
5	C1-O2-C3-O4 -6°; O2-C3-C5-N6 141°; C3-C5-N6-O7 75°; C5-N6-O7-H28 -74°; C5-C8-C9-O10 75°; hydrogen bond O7-H···O4 2.05 Å	3.76